Calculated deprotonation enthalpies (isolated molecules, 298.15 K, ±0.02 eV)

**C=CC=CN**

ion formed: atom; deprotonation enthalpy (eV)
- C=CC=C[NH-]: N; 15.709

**C=CC=CNC(C)=O**

- C=CC=C[N-]C(C)=O: N; 15.038
- C=CC=CNC([CH2-])=O: C; 15.765

**C=CC=CN[N+](=O)[O-]**

- C=CC=C[N-][N+](=O)[O-]: N; 14.222